Conformers, calculated (isolated molecules, atoms numbered as in the SMILES, hydrogens last, machine-learned potential, ±0.1 kcal/mol)

**CO[C@@H]1CCN[C@]2(C=O)CCCCN[C@H]12**

conformer,shape,energy above the lowest (kcal/mol)
1,C1-O2-C3-C4 -77°; N6-C7-C8-O9 130°; O2 on C3 equatorial; C8 on C7 axial; C10 on C7 equatorial; N14 on C15 axial; hydrogen bond N14-H···O2 2.17 Å,0.00
2,C1-O2-C3-C4 -170°; N6-C7-C8-O9 -15°; O2 on C3 equatorial; C8 on C7 axial; C10 on C7 equatorial; N14 on C15 axial; hydrogen bond N14-H···O2 2.24 Å,0.01
3,C1-O2-C3-C4 -168°; N6-C7-C8-O9 148°; O2 on C3 equatorial; C8 on C7 axial; C10 on C7 equatorial; N14 on C15 axial; hydrogen bond N14-H···O2 2.23 Å,0.56
4,C1-O2-C3-C4 -74°; N6-C7-C8-O9 147°; O2 on C3 equatorial; C8 on C7 axial; C10 on C7 equatorial; N14 on C15 axial; hydrogen bond N14-H···O2 2.17 Å,1.29
5,C1-O2-C3-C4 -85°; N6-C7-C8-O9 122°,2.10

**CO[C@@H]1CCN[C@@]23COCC[C@]2(OC)CC[C@@H]13**

conformer,shape,energy above the lowest (kcal/mol)
1,C1-O2-C3-C4 -78°; C11-C12-O13-C14 -78°,0.00
2,C1-O2-C3-C4 -172°; C11-C12-O13-C14 -77°,0.64
3,C1-O2-C3-C4 -79°; C11-C12-O13-C14 -128°,1.78